Electron affinities of radicals (computed, gas phase, 298.15 K, machine-learned potential, ±0.5 kcal/mol)

radical: anion; electron affinity (kcal/mol)
COCCN=C(C[CH]C#N)OC: COCCN=C(C[CH-]C#N)OC; 39.1
[CH2]C(=O)OCC(=NCCOC)OC: [CH2-]C(=O)OCC(=NCCOC)OC; 48.7
[C]#CCCC(O)[Si](C)(C)C: [C-]#CCCC(O)[Si](C)(C)C; 77.0
C#CCCC([O])[Si](C)(C)C: C#CCCC([O-])[Si](C)(C)C; 43.3